Calculated proton affinities of c1cc2c(c(SC3CCCN3)c1)CCCC2 (gas phase, 298.15 K, ±0.03 eV)

| ion formed | atom | proton affinity (eV) |
| --- | --- | --- |
| c1cc2c(c(SC3CCC[NH2+]3)c1)CCCC2 | N | 9.996 |